## Geometry (computed, gas phase, Å, at the energy minimum)

20
C6H12BP
C -1.37 0.91 -0.68
H -2.19 -1.33 0.95
H 0.65 -2.24 -0.26
H 0.27 -0.92 0.90
C 1.19 1.74 2.19
P -1.04 -0.83 -1.17
H -3.27 -1.44 -0.46
H -2.13 -2.74 -0.13
C 1.68 1.40 1.14
H -2.37 1.18 -1.03
H 2.17 -0.73 -1.77
C -2.27 -1.66 -0.09
H 2.15 1.74 -0.88
H -1.32 1.05 0.40
H 3.33 0.82 -0.03
C 0.49 -1.16 -0.15
B 1.67 -0.37 -0.75
H 0.77 2.05 3.11
C 2.25 0.96 -0.13
H -0.66 1.58 -1.16

Structure: C#CCBCP(C)C

16
C5H9BS
C -1.29 0.58 2.79
H 0.25 -0.95 0.22
C 0.21 -0.13 -0.50
S 0.72 -0.69 -2.13
H 1.95 1.53 -0.56
C 0.74 1.68 1.46
C -0.46 -2.01 -2.38
H -0.35 -2.78 -1.62
H 0.56 2.75 1.31
H -0.85 0.18 -0.51
H -2.09 0.13 3.32
H -0.27 -2.45 -3.36
H 1.66 1.64 2.05
C -0.37 1.09 2.21
B 1.05 1.06 0.05
H -1.48 -1.63 -2.36

Structure: C#CCBCSC

24
C10H10BNO2
H 1.12 -1.83 4.13
H -0.78 0.77 2.20
H -2.88 -0.63 0.12
C 0.93 0.23 0.22
C -1.59 -1.97 1.58
H -1.67 1.84 -1.22
C -0.70 1.39 -1.12
O 3.48 0.36 -2.99
C -0.53 -1.94 2.58
C -1.31 0.76 1.25
C 0.35 -1.87 3.40
C 1.82 0.24 -0.85
C 0.18 1.41 -2.19
H 1.21 -0.24 1.15
B -2.02 -0.60 0.94
C 1.43 0.83 -2.03
C -0.33 0.82 0.10
H -2.50 -2.41 2.02
H -1.99 1.62 1.19
H 2.80 -0.20 -0.77
N 2.37 0.85 -3.16
O 1.99 1.36 -4.21
H -0.08 1.87 -3.13
H -1.33 -2.66 0.77

Structure: C#CCBCc1ccc([N+](=O)[O-])cc1

19
C8H9BO
C -0.07 -1.54 -0.26
H 0.74 1.02 1.10
C 3.15 0.37 -0.61
C 0.88 0.39 -2.00
C -1.32 1.12 2.03
C 2.13 0.40 -1.26
H -1.33 2.02 2.60
C -2.32 0.22 1.91
B -0.26 -0.55 -1.45
C -0.24 0.60 1.25
H 1.06 0.04 -3.02
H -1.34 -0.45 -1.95
H 0.51 1.41 -2.12
H -3.32 0.17 2.31
C -0.67 -0.58 0.72
H -0.67 -2.44 -0.29
H 4.06 0.36 -0.06
O -1.96 -0.82 1.11
H 0.97 -1.75 -0.00

Structure: C#CCBCc1ccco1